# Geometry (computed, isolated molecules, Å, at the energy minimum)

19
C9H6O3S
H 0.3840 2.4291 0.9300
O 0.1478 -3.7682 1.9786
S -0.0374 3.9981 -1.5604
H -0.5541 1.8338 -3.2351
C -0.3728 1.4099 -2.2571
H 0.2609 4.4212 -0.3287
H 0.5947 -2.7706 3.9794
C 0.0893 0.4092 0.2403
C -0.4331 0.0423 -2.0806
C -0.1686 -1.7819 -0.2119
C 0.1590 1.7860 0.0927
C -0.1970 -0.4769 -0.8020
C 0.1227 -1.5868 1.0986
C -0.0795 2.2779 -1.1835
O 0.5308 -2.0340 3.3587
O 0.2858 -0.2606 1.4052
H -0.3382 -2.7383 -0.6733
H -0.6578 -0.6072 -2.9141
C 0.2635 -2.5831 2.1631

Structure: O=C(O)c1cc2ccc(S)cc2o1

20
C9H5NO5
H -1.5359 2.4910 0.6206
H -0.4779 -2.1863 2.7731
C -0.2969 -1.5698 1.9078
H 1.4362 -1.7998 -1.0462
C -0.3460 2.9967 -1.9807
O -0.9546 4.0096 -1.7529
O 0.4056 0.7481 -1.3898
C -0.5628 0.4402 0.6422
H 0.2842 3.5737 -3.6297
C 0.5085 -2.0738 0.8791
C -0.8395 -0.3042 1.7955
O 0.7962 -4.0378 2.0513
O 1.7788 -3.8452 0.1303
C 0.2500 -0.1152 -0.3537
N 1.0710 -3.4225 1.0322
H -1.4622 0.0964 2.5816
C -0.3141 1.8595 -1.0499
O 0.3692 2.7763 -3.0916
C -0.9206 1.7405 0.1575
C 0.8109 -1.3774 -0.2769

Structure: O=C(O)c1cc2ccc([N+](=O)[O-])cc2o1

18
C9H5BrO3
C -0.6386 -0.2782 -1.2958
H -0.0250 1.6203 1.4995
H 1.5432 -2.2216 0.3999
C -0.6824 0.7702 -0.3720
C -1.5211 0.1074 -2.3646
C 0.0318 0.7940 0.8088
H -1.7626 -0.4267 -3.2651
H 0.2329 -2.2136 -1.7165
H 2.0882 0.4972 3.8500
Br -3.1885 2.4492 -2.8571
O 2.3736 -1.3352 2.5652
C 0.1738 -1.3847 -1.0264
O 1.5163 0.6646 3.0912
O -1.5264 1.7576 -0.8065
C -2.0040 1.3172 -2.0013
C 0.9017 -1.3899 0.1489
C 1.6527 -0.4104 2.2863
C 0.8342 -0.3175 1.0553

Structure: O=C(O)c1ccc2cc(Br)oc2c1

21
C10H5F3O3
C -0.4097 -1.3201 -0.0776
H -2.6188 -4.0319 -1.2181
C -1.8310 0.2178 -1.3357
C -1.5070 -1.0794 -0.8975
C -1.0689 1.3097 -0.9683
C -2.3827 -2.1905 -1.3432
C 1.0572 1.9233 0.4433
H -2.6967 0.3339 -1.9705
H -1.3241 2.3025 -1.3083
F 4.1194 0.6614 1.4970
C 1.8462 1.0771 1.1400
F 3.3556 2.6282 1.9516
C 0.3340 -0.2091 0.2734
O 1.4456 -0.2211 1.0656
F 2.8859 0.9542 3.2306
H -0.1571 -2.3123 0.2607
O -1.9878 -3.3901 -0.8702
O -3.3483 -2.0611 -2.0516
C 3.0625 1.3284 1.9624
H 1.1849 2.9875 0.3608
C 0.0408 1.0917 -0.1442

Structure: O=C(O)c1ccc2cc(C(F)(F)F)oc2c1

22
C10H8O4
C 0.1494 -2.0289 -0.8696
H -0.3119 -1.9285 -2.9520
C -0.3950 0.6909 -0.8182
O 0.3480 -4.1242 -1.9918
O 1.0109 3.4082 2.4541
C -0.0087 -0.0103 0.3281
C 0.4284 -3.4793 -0.9765
H -0.6403 4.0705 1.4999
H 0.9511 -4.9665 0.0104
H 1.3499 2.5940 2.8329
C 0.2726 -1.3623 0.3473
H -0.8068 0.5115 -2.9345
O 0.7936 -4.0336 0.1998
H -0.9726 2.8872 2.7708
H -0.8627 2.9013 -0.9849
C -0.5766 2.0520 -0.3898
H 0.5703 -1.8758 1.2479
C -0.3038 2.0712 0.9353
C -0.2910 3.1485 1.9566
O 0.0439 0.8274 1.4038
C -0.5112 0.0011 -2.0294
C -0.2375 -1.3542 -2.0404

Structure: O=C(O)c1ccc2cc(CO)oc2c1

20
C9H5NO5
C -0.5340 0.2989 -1.7409
C -0.1170 -0.9421 0.7004
C 0.3141 0.3645 0.4465
C -0.9804 -1.0184 -1.5202
H 0.4710 2.0311 -0.9187
C 0.8892 -0.0921 2.4643
O 2.0047 1.2924 3.8871
O -0.3431 2.1584 -3.1813
H -0.5603 2.4451 -4.0769
C -0.7954 0.8934 -3.0759
H -1.4863 -1.5201 -2.3316
O 0.9394 0.8908 1.5421
H 0.1360 -2.1145 2.6367
H -1.1260 -2.6606 -0.1472
N 1.4887 0.1983 3.7380
C 0.2766 -1.2245 2.0518
O -1.3498 0.3241 -3.9807
C -0.7808 -1.6503 -0.3096
C 0.1267 1.0224 -0.7549
O 1.4266 -0.6964 4.5710

Structure: O=C(O)c1ccc2cc([N+](=O)[O-])oc2c1